# Bond dissociation enthalpies, calculated (gas phase, 298.15 K, ±2 kJ/mol)

## C=CC(C1CC1)S(C)=O

bond: radicals formed, bond dissociation enthalpy (kJ/mol)
C-H: [CH]=CC(C1CC1)S(C)=O + [H] (hydrogen atom), 464
C-H: C=CC(C1[CH]C1)S(C)=O + [H] (hydrogen atom), 456
C-H: C=[C]C(C1CC1)S(C)=O + [H] (hydrogen atom), 450
C-H: C=CC([C]1CC1)S(C)=O + [H] (hydrogen atom), 446
C-H: [CH2]S(=O)C(C=C)C1CC1 + [H] (hydrogen atom), 424
C-C: [CH]=C (vinyl radical) + CS(=O)[CH]C1CC1, 406
C-C: C=C[CH]S(C)=O + [CH]1CC1, 354
C-H: C=C[C](C1CC1)S(C)=O + [H] (hydrogen atom), 350
C-S: C=CC([S]=O)C1CC1 + [CH3] (methyl radical), 230
C-S: C=C[CH]C1CC1 + C[S]=O, 161

## CCNC1(C#N)CC1S

C-C: CCN[C]1CC1S + [C]#N, 499
C-H: CCNC1(C#N)[CH]C1S + [H] (hydrogen atom), 458
C-H: [CH2]CNC1(C#N)CC1S + [H] (hydrogen atom), 426
C-H: CCNC1(C#N)C[C]1S + [H] (hydrogen atom), 424
C-H: C[CH]NC1(C#N)CC1S + [H] (hydrogen atom), 393
N-H: CC[N]C1(C#N)CC1S + [H] (hydrogen atom), 391
C-N: CC[NH] + N#C[C]1CC1S, 368
C-C: [CH3] (methyl radical) + [CH2]NC1(C#N)CC1S, 359
S-H: CCNC1(C#N)CC1[S] + [H] (hydrogen atom), 354
C-S: CCNC1(C#N)[CH]C1 + [SH] (sulfanyl radical), 351
C-N: [CH2]C (ethyl radical) + N#CC1([NH])CC1S, 338